Electron affinities of radicals (calculated, isolated molecules, 298.15 K, ±2 kJ/mol)

| radical | anion | electron affinity (kJ/mol) |
| --- | --- | --- |
| CN(C)c1ccnc(C([O])=O)c1 | CN(C)c1ccnc(C(=O)[O-])c1 | 326.9 |
| CN(c1ccccc1)c1ccc(C([O])C=NO)cc1C#N | CN(c1ccccc1)c1ccc(C([O-])C=NO)cc1C#N | 300.3 |
| CN(c1ccccc1)c1ccc(C(O)C=N[O])cc1C#N | CN(c1ccccc1)c1ccc(C(O)C=N[O-])cc1C#N | 247.5 |
| [CH2]C(=O)C(N)C(=O)OCBr | [CH2-]C(=O)C(N)C(=O)OCBr | 243.3 |
| CC(=O)[C](N)C(=O)OCBr | CC(=O)[C-](N)C(=O)OCBr | 213.1 |
| CC(=O)C([NH])C(=O)OCBr | CC(=O)C([NH-])C(=O)OCBr | 186.0 |
| CN(C)c1cocc1[O] | CN(C)c1cocc1[O-] | 173.7 |
| [C]#CCCN(C)C=CCC | [C-]#CCCN(C)C=CCC | 291.2 |
| [CH2]C(=O)OC1CCN(OC(C)=O)CC1 | [CH2-]C(=O)OC1CCN(OC(C)=O)CC1 | 187.1 |
| [CH2]C(=O)ON1CCC(OC(C)=O)CC1 | [CH2-]C(=O)ON1CCC(OC(C)=O)CC1 | 184.4 |
| COC(=O)[C]1CC(C(C)C)OC1=O | COC(=O)[C-]1CC(C(C)C)OC1=O | 262.6 |
| CC1=N[N]N=C1C(C)(CF)CS(N)(=O)=O | Cc1n[n-]nc1C(C)(CF)CS(N)(=O)=O | 381.5 |
| Cc1n[nH]nc1C(C)([CH]S(N)(=O)=O)CF | Cc1n[nH]nc1C(C)([CH-]S(N)(=O)=O)CF | 225.6 |
| Cc1n[nH]nc1C(C)(CF)CS([NH])(=O)=O | Cc1n[nH]nc1C(C)(CF)CS([NH-])(=O)=O | 336.6 |